## Reaction enthalpies from bond strengths (calculated, gas phase, 298.15 K, bond dissociation enthalpies in kcal/mol, ±0.5 kcal/mol)

C=CC(=O)OCCC + hydrogen peroxide, OO -> 1-propanol, CCCO + C=CC(=O)OO; broken C-O in C=CC(=O)OCCC 90.2, O-O in hydrogen peroxide, OO 50.1; formed C-O in 1-propanol, CCCO 94.0, O-O in C=CC(=O)OO 46.2; ΔH 140.3 - 140.2 = 0.1 kcal/mol

CC(C)CN=C=N + bromine, BrBr -> N=C=NCBr + CC(C)Br; broken C-C in CC(C)CN=C=N 81.8, Br-Br in bromine, BrBr 46.0; formed C-Br in N=C=NCBr 62.9, C-Br in CC(C)Br 71.2; ΔH 127.8 - 134.1 = -6.3 kcal/mol

C1CNC2SCNC2C1 + chloromethane, CCl -> methane, C + ClC1CNC2SCNC2C1; broken H-C in C1CNC2SCNC2C1 99.4, C-Cl in chloromethane, CCl 83.6; formed H-C in methane, C 104.7, C-Cl in ClC1CNC2SCNC2C1 85.7; ΔH 183.0 - 190.4 = -7.4 kcal/mol